## Calculated electron affinities of radicals (isolated molecules, 298.15 K, ±0.5 kcal/mol)

{"radical": "[O]CC=CC=NCc1ccccc1", "anion": "[O-]CC=CC=NCc1ccccc1", "electron_affinity_kcal_per_mol": 54.7}
{"radical": "[O]CCC=CC=NC(F)F", "anion": "[O-]CCC=CC=NC(F)F", "electron_affinity_kcal_per_mol": 55.7}
{"radical": "[O]CCC=CC=NC(F)(F)F", "anion": "[O-]CCC=CC=NC(F)(F)F", "electron_affinity_kcal_per_mol": 58.2}
{"radical": "[O]B(O)N=CC=CCl", "anion": "[O-]B(O)N=CC=CCl", "electron_affinity_kcal_per_mol": 75.1}
{"radical": "[O]B(O)C=CC=NC(F)(F)F", "anion": "[O-]B(O)C=CC=NC(F)(F)F", "electron_affinity_kcal_per_mol": 86.3}